Vibrations of O=C(O)c1cc[nH]c1, C5H5NO2 (calculated, isolated molecules, harmonic)

Frequencies (harmonic, cm-1): 84, 185, 186, 417, 511, 534, 570, 641, 646, 696, 724, 775, 844, 879, 904, 958, 1059, 1096, 1148, 1159, 1260, 1287, 1409, 1430, 1470, 1534, 1607, 1793, 3266, 3282, 3285, 3687, 3782
Zero-point energy: 61.6 kcal/mol
Entropy at 298.15 K (vibrations below 60 cm^-1 counted as 60): 340.6 J/(mol K)
Rotational constants (GHz): 5.224, 1.566, 1.205